## Calculated enthalpies of isomers (isolated molecules, 298.15 K)

### C9H11NO2 (±2 kJ/mol)

| isomer | ΔH relative to the lowest isomer listed (kJ/mol) |
| --- | --- |
| COCC(=N)Oc1ccccc1 | 0.0 |
| COc1ccc(/C(C)=N/O)cc1 | 77.5 |
| C/C(COc1ccccc1)=N\O | 83.0 |
| COc1ccc(C/C=N/O)cc1 | 100.7 |
| C=CCC/C(=N/O)c1ccco1 | 167.6 |
| O/N=C(/Cc1ccco1)C1CC1 | 195.9 |

### C13H11N (±1 kJ/mol)

| isomer | ΔH relative to the lowest isomer listed (kJ/mol) |
| --- | --- |
| CC#C/C=C\Cc1ccc(C#N)cc1 | 0.0 |
| CC#C/C=C/Cc1ccc(C#N)cc1 | 4.2 |

### C14H15F5N4O (±1.4 kJ/mol)

| isomer | ΔH relative to the lowest isomer listed (kJ/mol) |
| --- | --- |
| C[C@H]1[C@@H](/C=C(\C=O)C(F)(F)/C=N/c2nc[nH]n2)CC[C@@H]1C(F)(F)F | 0.0 |
| C[C@H]1[C@@H](/C=C(/C=O)C(F)(F)/C=N\c2nc[nH]n2)CC[C@@H]1C(F)(F)F | 14.7 |
| C[C@H]1[C@H](/C=C(/C=O)C(F)(F)/C=N\c2nc[nH]n2)CC[C@H]1C(F)(F)F | 22.4 |
| C[C@H]1[C@H](/C=C(\C=O)C(F)(F)/C=N\c2nc[nH]n2)CC[C@H]1C(F)(F)F | 23.9 |

### C7H11NO3 (±2 kJ/mol)

| isomer | ΔH relative to the lowest isomer listed (kJ/mol) |
| --- | --- |
| NC(=O)[C@H]1CCC(=O)[C@H](O)C1 | 0.0 |
| N[C@H]1CCC(=O)[C@H](C(=O)O)C1 | 1.5 |
| CC[C@H]1C(=O)NC(=O)[C@@H]1OC | 28.1 |
| CC(=O)[C@H]1CO[C@@H](C(N)=O)C1 | 42.3 |
| O=C[C@H]1CCN(CO)C(=O)C1 | 64.4 |
| CN(C)[C@H]1C[C@@H](C=O)C(=O)O1 | 105.6 |
| NCC(O)(O)Cc1ccco1 | 107.2 |
| C=CCN(C=O)CC(=O)OC | 117.4 |
| C=C(O)CO/C=C\NC(C)=O | 172.3 |
| C=C[C@H](OC(=O)CN)[C@H]1CO1 | 245.8 |
| C#CCOC(=O)[C@H](O)N(C)C | 290.5 |
| C=C[C@H](C)OC/C=C/[N+](=O)[O-] | 483.5 |